Geometry and vibrations, computed (isolated molecules, Å, at the energy minimum):

F[C@H](Br)COC(F)(F)F, C3H3BrF4O:

Frequencies (harmonic, cm-1): 39, 60, 75, 198, 217, 276, 317, 436, 470, 482, 606, 628, 672, 761, 862, 926, 1086, 1116, 1147, 1191, 1222, 1263, 1323, 1342, 1384, 1433, 1496, 3099, 3150, 3170
Zero-point energy: 43.5 kcal/mol
Entropy at 298.15 K (vibrations below 60 cm^-1 counted as 60): 406.0 J/(mol K)
Rotational constants (GHz): 2.716, 0.459, 0.431

12
C3H3BrF4O
C 0.290 -1.242 1.214
C 0.548 0.458 -0.374
Br -0.795 2.667 -1.443
F -0.818 0.084 -2.247
F 0.308 -2.551 1.344
F 1.146 -0.713 2.093
H -1.631 0.538 -0.483
C -0.752 0.766 -1.076
F -0.927 -0.794 1.557
H 1.375 0.653 -1.050
H 0.650 1.071 0.517
O 0.606 -0.937 -0.053

F[C@H](Br)COc1ccccc1, C8H8BrFO:

Frequencies (harmonic, cm-1): 33, 50, 81, 146, 204, 238, 249, 317, 418, 453, 497, 513, 581, 622, 702, 740, 764, 831, 851, 900, 940, 979, 999, 1015, 1045, 1087, 1105, 1120, 1149, 1172, 1196, 1231, 1280, 1281, 1330, 1360, 1379, 1434, 1493, 1503, 1535, 1639, 1653, 3032, 3089, 3143, 3186, 3193, 3206, 3212, 3218
Zero-point energy: 90.6 kcal/mol
Entropy at 298.15 K (vibrations below 60 cm^-1 counted as 60): 429.2 J/(mol K)
Rotational constants (GHz): 2.629, 0.276, 0.255

19
C8H8BrFO
C -0.797 -2.731 1.209
C 0.114 1.657 -1.018
H -1.199 -3.667 1.568
H -0.879 1.917 -0.643
O 0.821 0.857 -0.098
F 0.914 3.636 -0.030
H 1.869 -0.660 1.615
H -1.528 -0.228 -0.957
C 0.921 2.916 -1.181
Br 0.134 3.985 -2.594
C 0.234 -0.315 0.287
H -2.425 -2.355 -0.133
C 0.933 -1.050 1.244
H 1.950 2.723 -1.468
C -1.483 -1.994 0.256
H 0.962 -2.816 2.442
C -0.976 -0.783 -0.214
C 0.417 -2.251 1.699
H 0.018 1.160 -1.985

F[C@H](Br)Cc1ccco1, C6H6BrFO:

Frequencies (harmonic, cm-1): 34, 59, 101, 208, 297, 345, 394, 413, 608, 618, 658, 748, 762, 823, 881, 900, 926, 961, 1030, 1061, 1094, 1113, 1170, 1184, 1246, 1272, 1312, 1324, 1397, 1424, 1470, 1552, 1654, 3047, 3122, 3142, 3260, 3270, 3294
Zero-point energy: 68.9 kcal/mol
Entropy at 298.15 K (vibrations below 60 cm^-1 counted as 60): 393.1 J/(mol K)
Rotational constants (GHz): 2.101, 0.676, 0.578

15
C6H6BrFO
H -1.665 1.166 0.788
F -0.217 2.447 2.385
C -0.113 -2.209 -0.499
C 0.185 -0.272 -1.555
H 0.655 -2.253 -2.528
H -0.507 2.062 -0.203
H 0.434 0.475 -2.287
C 0.230 1.372 1.676
O -0.489 -1.215 0.352
Br 2.089 1.672 1.211
C -0.300 -0.037 -0.311
C 0.305 -1.695 -1.678
C -0.629 1.195 0.443
H 0.227 0.501 2.325
H -0.204 -3.210 -0.119

F[C@H](Br)Cc1cccs1, C6H6BrFS:

Frequencies (harmonic, cm-1): 26, 56, 85, 190, 254, 299, 319, 449, 509, 573, 588, 680, 711, 755, 774, 849, 872, 887, 921, 1025, 1065, 1098, 1123, 1163, 1213, 1255, 1297, 1348, 1387, 1401, 1470, 1478, 1580, 3068, 3118, 3133, 3213, 3228, 3257
Zero-point energy: 66.8 kcal/mol
Entropy at 298.15 K (vibrations below 60 cm^-1 counted as 60): 405.4 J/(mol K)
Rotational constants (GHz): 2.949, 0.397, 0.366

15
C6H6BrFS
H -0.338 -0.356 1.995
C 0.398 2.555 0.533
H 0.495 3.625 0.473
C 0.557 -1.209 -0.616
Br -0.542 -3.283 -2.232
H 1.328 -1.200 -1.386
C -0.752 -1.614 -1.259
H 0.825 -1.973 0.113
C 0.443 0.128 0.049
H -0.370 2.227 2.521
C -0.044 1.803 1.584
H -1.120 -0.890 -1.981
S 0.847 1.572 -0.793
C -0.020 0.410 1.304
F -1.707 -1.795 -0.304